## Computed enthalpies of isomers (gas phase, 298.15 K)

### C7H11NO2 (±0.8 kJ/mol)

isomer: ΔH relative to the lowest isomer listed (kJ/mol)
NC[C@@H]1CC[C@H](C=O)C1=O: 0
NC[C@@H]1CC[C@@H](C=O)C1=O: 0

### C11H21NO (±1 kJ/mol)

C=C[C@@H](O/C=C/C(C)(C)C)N(C)C: 0
C=C[C@@H](O/C=C\C(C)(C)C)N(C)C: 7

### C5H8F3N (±0.8 kJ/mol)

CC/N=C/CC(F)(F)F: 0
CC/N=C\CC(F)(F)F: 18

### C6H8O2S2 (±1.9 kJ/mol)

C#CCSC(=O)C[S@@](C)=O: 0
C#CCOC(=S)C[S@@](C)=O: 56

### C7H11NO (±1.7 kJ/mol)

CC(=O)C(C)(C)CC#N: 0
CC(=O)CC(C)(C)C#N: 7
C=C(/C=C/C(N)=O)CC: 26
C=C(/C=C/CC)C(N)=O: 39
C=C(/C=C/C)NC(C)=O: 42
C#CC(C)(C)CC(N)=O: 91
C#CCC(C)(C)C(N)=O: 93
C=C(/C=C/C(C)=O)CN: 101
C=C(/C=C/CN)C(C)=O: 114
C=CC[C@@H](C=C)OC=N: 161
C=C/C=C/OCC(=C)N: 180
C=C(/C=C/CN)[C@@H]1CO1: 231

### C18H17N3OS (±4 kJ/mol)

O=C(NC1(Cc2cc3cc(S)ncc3[nH]2)CC1)c1ccccc1: 0
c1ccc2nc(Sc3ccncc3C[C@@H]3CCCO3)ncc2c1: 23

### C4H2FN3O (±1.7 kJ/mol)

O=Cc1ncnc(F)n1: 0
O=Cc1cnc(F)nn1: 107

### C10H12BNO2 (±1 kJ/mol)

OB(O)/C=C/[C@@H]1C[C@H]1c1ccncc1: 0
OB(O)/C=C\[C@@H]1C[C@H]1c1ccncc1: 5
OB(O)/C=C/[C@@H]1C[C@@H]1c1ccncc1: 7
OB(O)/C=C\[C@@H]1C[C@@H]1c1ccncc1: 11